Reaction enthalpies from bond strengths, computed (isolated molecules, 298.15 K, bond dissociation enthalpies in kcal/mol, machine-learned potential, ±0.6 kcal/mol)

CCC(C)c1ccc(F)cc1 + BrBr (bromine) -> CCC(C)Br + Fc1ccc(Br)cc1; broken C-C in CCC(C)c1ccc(F)cc1 102.1, Br-Br in BrBr (bromine) 46.0; formed C-Br in CCC(C)Br 71.7, C-Br in Fc1ccc(Br)cc1 82.2; ΔH 148.1 - 153.9 = -5.8 kcal/mol